Calculated deprotonation enthalpies (isolated molecules, 298.15 K, ±0.6 kcal/mol)

**O=Cc1nc2ccc(O)cc2[nH]1**

ion formed: atom, deprotonation enthalpy (kcal/mol)
- O=Cc1nc2ccc(O)cc2[n-]1: N, 334.6
- O=Cc1nc2ccc([O-])cc2[nH]1: O, 334.8

**O=Cc1nc2ccc(S)cc2[nH]1**

- O=Cc1nc2ccc([S-])cc2[nH]1: S, 329.3
- O=Cc1nc2ccc(S)cc2[n-]1: N, 330.5

**O=Cc1nc2ccccc2[nH]1**

- O=Cc1nc2ccccc2[n-]1: N, 334.6

**O=[N+]([O-])c1ccc2nc(-c3ccccc3)[nH]c2c1**

- O=[N+]([O-])c1ccc2nc(-c3ccccc3)[n-]c2c1: N, 322.6

**O=[N+]([O-])c1ccc2nc(C(F)(F)F)[nH]c2c1**

- O=[N+]([O-])c1ccc2nc(C(F)(F)F)[n-]c2c1: N, 315.3

**O=[N+]([O-])c1ccc2nc(C3CC3)[nH]c2c1**

- O=[N+]([O-])c1ccc2nc(C3CC3)[n-]c2c1: N, 327.0